**Proton affinities, computed (isolated molecules, 298.15 K, machine-learned potential, ±1.9 kJ/mol)**

CCC1C=CCOO1

ion formed: atom, proton affinity (kJ/mol)
- CCC1C=CCO[OH+]1: O, 784
- CCC1C=CC[OH+]O1: O, 771

C=Cc1cc(C)on1

- C=Cc1cc(C)o[nH+]1: N, 891

N=C(CCl)CCN

- NCCC(=[NH2+])CCl: N, 971
- N=C(CCl)CC[NH3+]: N, 957

C1=C(c2ccncc2)C1

- C1=C(c2cc[nH+]cc2)C1: N, 944

COc1coc(S)n1

- COc1coc(S)[nH+]1: N, 900
- C[OH+]c1coc(S)n1: O, 756
- COc1coc([SH2+])n1: S, 731